# Geometry, calculated (isolated molecules, Å, at the energy minimum)

34
C11H16N4O3
N -2.08 -0.69 0.19
C 2.79 -0.31 0.03
H -3.41 0.72 -0.63
C 3.13 1.17 1.62
H 0.09 -3.92 -0.21
H -1.51 -1.39 -0.27
H -2.26 -1.04 -2.40
H 0.07 -0.34 -1.86
C -2.37 0.39 -0.76
H 2.75 -0.95 -0.83
H 0.67 0.05 3.15
H -2.01 0.35 2.00
C 3.61 0.73 0.38
H -2.65 0.61 -2.88
N 2.09 0.46 2.02
O -0.04 -0.61 3.26
H -1.85 2.44 -0.04
C -1.33 -0.07 1.25
N 0.94 -2.36 0.32
C -1.36 1.52 -0.39
C -0.50 1.73 -1.62
C -0.57 0.39 -2.36
C 0.81 -1.35 1.09
N 1.89 -0.45 1.04
H 4.44 1.12 -0.19
H -0.25 0.45 -3.40
O -0.57 0.98 0.66
O -0.20 -3.17 0.31
C -0.39 -1.05 1.97
H -0.94 -1.98 2.09
H 3.49 1.97 2.25
C -2.04 0.01 -2.20
H -0.94 2.52 -2.25
H 0.51 2.04 -1.35

Structure: O/N=C(\[C@@H](O)[C@@H]1N[C@@H]2CCC[C@@H]2O1)n1cccn1

13
C5H6ClN
H -0.70 1.80 -1.49
C 1.65 -2.30 -0.68
H -1.45 -0.30 -0.46
H 0.98 0.06 1.40
C 0.29 -0.61 0.87
C -0.65 0.23 0.04
H -0.27 -1.15 1.63
N -1.02 1.52 0.65
C 1.04 -1.54 0.04
Cl -2.67 1.94 0.33
H 2.19 -2.97 -1.30
H 0.81 1.83 -0.44
C -0.21 1.49 -0.59

Structure: C#CC[C@@H]1C[N@@]1Cl

23
C9H10O4
C 0.66 -1.88 2.55
H 0.17 3.19 -1.13
O 0.47 1.57 -2.57
H -2.30 0.34 -3.19
H -0.99 0.28 3.03
H -1.44 2.17 1.67
O 0.99 -0.87 0.58
H 0.84 1.35 -0.15
C -1.26 0.01 -3.15
C 1.55 -2.68 1.78
H 0.29 -2.07 3.54
H -0.83 0.03 -4.14
C 1.71 -2.03 0.60
C -0.19 1.68 -0.05
H -1.26 -1.01 -2.75
C -0.76 1.41 1.30
O -0.97 0.89 -0.99
C -0.51 0.34 2.07
O -0.33 3.03 -0.32
C 0.35 -0.79 1.78
C -0.48 0.90 -2.24
H 2.29 -2.23 -0.28
H 2.00 -3.62 2.05

Structure: CC(=O)O[C@@H](O)/C=C\c1ccco1

34
C13H16N2O2S
O -1.56 -0.89 -1.69
C 0.00 -3.14 -0.08
C -0.49 1.28 -0.03
C -1.74 1.72 -0.48
H 0.08 -2.68 -2.18
C -0.48 -0.95 -1.15
H -3.15 3.32 -0.44
C -0.17 3.37 1.15
C 0.73 -4.48 -0.13
O -1.99 7.12 2.02
N -1.27 5.93 1.82
H -2.34 1.09 -1.11
H 0.46 -5.00 -1.06
C 2.79 -3.51 -1.24
C 2.25 -4.32 -0.07
H 0.97 -0.16 0.01
H 0.44 4.00 1.78
N 0.05 0.03 -0.36
C 0.28 2.12 0.78
H 3.87 -3.40 -1.18
H 2.55 -4.00 -2.18
C -2.18 2.98 -0.10
H -2.92 5.43 0.71
S 2.14 -1.83 -1.29
H 0.24 -2.63 0.86
H -1.40 7.63 2.58
H 0.39 -5.10 0.69
H 1.25 1.77 1.12
C -1.94 5.13 1.08
C -1.42 3.82 0.71
H 2.53 -3.84 0.87
H -1.07 -3.30 -0.11
H 2.72 -5.31 -0.08
C 0.36 -2.21 -1.24

Structure: O=C(Nc1ccc(/C=N/O)cc1)[C@@H]1CCCCS1